# Bonds broken and formed, computed (gas phase, 298.15 K, bond dissociation enthalpies in kJ/mol, from a machine-learned potential, ±1.8 kJ/mol)

carboxyacetylene, C#CC(=O)O + hydrogen peroxide, OO -> water, O + O=C(O)C#CO: ΔH -250.8 kJ/mol
  broken: H-C in carboxyacetylene, C#CC(=O)O 560.3, O-O in hydrogen peroxide, OO 209.5
  formed: H-O in water, O 496.4, C-O in O=C(O)C#CO 524.2

difluoromethylacetylene, C#CC(F)F + hydrogen chloride, Cl -> C#CC(F)Cl + hydrogen fluoride, F: ΔH 8.6 kJ/mol
  broken: C-F in difluoromethylacetylene, C#CC(F)F 445.0, Cl-H in hydrogen chloride, Cl 431.1
  formed: C-Cl in C#CC(F)Cl 297.2, F-H in hydrogen fluoride, F 570.3

ethynyloxirane, C#CC1CO1 + bromine, BrBr -> bromoacetylene, C#CBr + bromooxirane, BrC1CO1: ΔH 19.6 kJ/mol
  broken: C-C in ethynyloxirane, C#CC1CO1 536.3, Br-Br in bromine, BrBr 192.5
  formed: C-Br in bromoacetylene, C#CBr 398.6, C-Br in bromooxirane, BrC1CO1 310.6

propargylacetylene, C#CCC#C + hydrogen bromide, Br -> bromoacetylene, C#CBr + propyne, C#CC: ΔH 46.5 kJ/mol
  broken: C-C in propargylacetylene, C#CCC#C 463.3, Br-H in hydrogen bromide, Br 364.7
  formed: C-Br in bromoacetylene, C#CBr 398.6, C-H in propyne, C#CC 382.9

cyanomethylacetylene, C#CCC#N + hydrogen chloride, Cl -> chloromethylacetylene, C#CCCl + hydrogen cyanide, C#N: ΔH 51.2 kJ/mol
  broken: C-C in cyanomethylacetylene, C#CCC#N 439.7, Cl-H in hydrogen chloride, Cl 431.1
  formed: C-Cl in chloromethylacetylene, C#CCCl 291.3, C-H in hydrogen cyanide, C#N 528.3

chloromethylacetylene, C#CCCl + chloromethane, CCl -> ethylacetylene, C#CCC + chlorine, ClCl: ΔH 68.9 kJ/mol
  broken: C-Cl in chloromethylacetylene, C#CCCl 291.3, C-Cl in chloromethane, CCl 349.7
  formed: C-C in ethylacetylene, C#CCC 330.1, Cl-Cl in chlorine, ClCl 242.0